Bond lengths and angles of C#C/C=C/C=C\NC(C)=O (calculated, isolated molecules, atoms numbered as in the SMILES, hydrogens last)

bond,length (Å)
C1#C2,1.209
C2-C3,1.420
C3=C4,1.348
C4-C5,1.442
C5=C6,1.345
C6-N7,1.387
N7-C8,1.377
C8-C9,1.506
C8=O10,1.212

angle,value (degrees)
C1-C2-C3,179.1
C2-C3-C4,123.1
C3-C4-C5,123.4
C4-C5-C6,125.6
C5-C6-N7,125.2
C6-N7-C8,122.2
N7-C8-C9,115.0
N7-C8-O10,122.2
C9-C8-O10,122.8